Electron affinities of radicals, calculated (isolated molecules, 298.15 K, ±0.02 eV):

radical	anion	electron affinity (eV)
CC[N]C(=O)CC1CC1	CC[N-]C(=O)CC1CC1	2.695
CCNC(=O)[CH]C1CC1	CCNC(=O)[CH-]C1CC1	1.328
CC[N]C(=O)CCO	CC[N-]C(=O)CCO	3.057
CCNC(=O)[CH]CO	CCNC(=O)[CH-]CO	1.748